## Bond lengths and angles (computed, isolated molecules, atoms numbered as in the SMILES, hydrogens last)

### NC=C=CC(F)(F)F

| bond | length (Å) |
| --- | --- |
| N1-C2 | 1.398 |
| C2=C3 | 1.311 |
| C3=C4 | 1.306 |
| C4-C5 | 1.496 |
| C5-F6 | 1.342 |
| C5-F7 | 1.341 |
| C5-F8 | 1.331 |
| N1-H9 | 1.007 |
| N1-H10 | 1.007 |
| C2-H11 | 1.082 |
| C4-H12 | 1.083 |

| angle | value (degrees) |
| --- | --- |
| N1-C2-C3 | 125.9 |
| C2-C3-C4 | 179.3 |
| C3-C4-C5 | 122.4 |
| C4-C5-F6 | 110.9 |
| C4-C5-F7 | 111.2 |
| C4-C5-F8 | 113.0 |
| F6-C5-F7 | 106.6 |
| F6-C5-F8 | 107.5 |
| F7-C5-F8 | 107.5 |

### C[Si](C)(C)/C=C/[C@@H](C=O)c1ccc(C#N)cc1

| bond | length (Å) |
| --- | --- |
| C1-Si2 | 1.867 |
| Si2-C3 | 1.868 |
| Si2-C4 | 1.866 |
| Si2-C5 | 1.866 |
| C5=C6 | 1.338 |
| C6-C7 | 1.502 |
| C7-C8 | 1.519 |
| C8=O9 | 1.205 |
| C7-C10 | 1.517 |
| C10:C11 | 1.393 |
| C11:C12 | 1.387 |
| C12:C13 | 1.395 |
| C13-C14 | 1.434 |
| C14#N15 | 1.158 |
| C13:C16 | 1.396 |
| C16:C17 | 1.386 |
| C17:C10 | 1.397 |
| C1-H18 | 1.091 |
| C1-H19 | 1.090 |
| C1-H20 | 1.091 |
| C3-H21 | 1.091 |
| C3-H22 | 1.091 |
| C3-H23 | 1.091 |
| C4-H24 | 1.091 |
| C4-H25 | 1.091 |
| C4-H26 | 1.091 |
| C5-H27 | 1.090 |
| C6-H28 | 1.085 |
| C7-H29 | 1.093 |
| C8-H30 | 1.105 |
| C11-H31 | 1.081 |
| C12-H32 | 1.080 |
| C16-H33 | 1.080 |
| C17-H34 | 1.082 |

| angle | value (degrees) |
| --- | --- |
| C1-Si2-C3 | 109.5 |
| C1-Si2-C4 | 110.3 |
| C1-Si2-C5 | 108.8 |
| C3-Si2-C4 | 110.3 |
| C3-Si2-C5 | 109.0 |
| C4-Si2-C5 | 109.0 |
| Si2-C5-C6 | 123.8 |
| C5-C6-C7 | 124.3 |
| C6-C7-C8 | 112.3 |
| C6-C7-C10 | 111.4 |
| C8-C7-C10 | 107.8 |
| C7-C8-O9 | 124.3 |
| C7-C10-C11 | 120.8 |
| C7-C10-C17 | 120.0 |

### C[Si](C)(C)/C=C\[C@@H](C=O)c1ccc(C#N)cc1

| bond | length (Å) |
| --- | --- |
| C1-Si2 | 1.870 |
| Si2-C3 | 1.866 |
| Si2-C4 | 1.867 |
| Si2-C5 | 1.879 |
| C5=C6 | 1.340 |
| C6-C7 | 1.503 |
| C7-C8 | 1.517 |
| C8=O9 | 1.205 |
| C7-C10 | 1.520 |
| C10:C11 | 1.394 |
| C11:C12 | 1.388 |
| C12:C13 | 1.394 |
| C13-C14 | 1.434 |
| C14#N15 | 1.158 |
| C13:C16 | 1.396 |
| C16:C17 | 1.386 |
| C17:C10 | 1.398 |
| C1-H18 | 1.091 |
| C1-H19 | 1.091 |
| C1-H20 | 1.091 |
| C3-H21 | 1.091 |
| C3-H22 | 1.091 |
| C3-H23 | 1.091 |
| C4-H24 | 1.091 |
| C4-H25 | 1.092 |
| C4-H26 | 1.091 |
| C5-H27 | 1.088 |
| C6-H28 | 1.088 |
| C7-H29 | 1.090 |
| C8-H30 | 1.105 |
| C11-H31 | 1.081 |
| C12-H32 | 1.080 |
| C16-H33 | 1.080 |
| C17-H34 | 1.082 |

| angle | value (degrees) |
| --- | --- |
| C1-Si2-C3 | 109.2 |
| C1-Si2-C4 | 110.7 |
| C1-Si2-C5 | 110.0 |
| C3-Si2-C4 | 109.6 |
| C3-Si2-C5 | 106.8 |
| C4-Si2-C5 | 110.4 |
| Si2-C5-C6 | 127.5 |
| C5-C6-C7 | 125.0 |
| C6-C7-C8 | 108.2 |
| C6-C7-C10 | 113.5 |
| C8-C7-C10 | 109.1 |
| C7-C8-O9 | 123.9 |
| C7-C10-C11 | 121.5 |
| C7-C10-C17 | 119.5 |